Relaxed molecules: calculated positions (Å); atoms in no particular order

atom  x (Å)   y (Å)   z (Å)
H1    -0.644  -1.930  -2.392
N2    1.605   -1.535  2.324
H3    3.045   -0.071  2.414
C4    -0.715  1.344   0.121
N5    -2.057  1.133   -0.385
H6    -0.953  2.193   -1.884
C7    1.326   0.641   1.345
H8    0.020   -2.825  2.118
C9    0.053   0.319   0.875
H10   -2.303  0.150   -0.306
C11   2.053   -0.307  2.050
H12   1.746   1.620   1.163
B13   -0.474  -0.013  -2.163
H14   -1.405  -1.279  0.849
H15   -0.556  2.349   0.490
O16   -1.032  -1.220  -1.876
O17   0.467   0.048   -3.150
H18   0.825   0.926   -3.285
C19   -0.953  1.240   -1.364
C20   0.381   -1.831  1.884
C21   -0.426  -0.954  1.168

Bonds of each atom but hydrogen, with their lengths:
N2: C11 1.336, C20 1.334
C4: N5 1.450, C9 1.486, H15 1.082, C19 1.508
N5: C4 1.450, H10 1.016, C19 1.479
C7: C9 1.395, C11 1.387, H12 1.081
C9: C4 1.486, C7 1.395, C21 1.391
C11: N2 1.336, H3 1.083, C7 1.387
B13: O16 1.360, O17 1.365, C19 1.561
O16: H1 0.960, B13 1.360
O17: B13 1.365, H18 0.958
C19: C4 1.508, N5 1.479, H6 1.086, B13 1.561
C20: N2 1.334, H8 1.083, C21 1.390
C21: C9 1.391, H14 1.080, C20 1.390

Aromatic bonds: N2:C11, N2:C20, C7:C9, C7:C11, C9:C21, C20:C21

SMILES: OB(O)[C@H]1N[C@H]1c1ccncc1

Atoms in the order of the SMILES: O17, B13, O16, C19, N5, C4, C9, C21, C20, N2, C11, C7

atom  x (Å)   y (Å)   z (Å)
C1    1.115   0.669   0.862
Si2   1.413   -2.599  -2.321
H3    1.606   -3.888  -1.632
O4    -1.273  0.928   2.375
C5    0.036   0.320   0.060
C6    1.274   -1.238  -1.021
N7    2.379   -0.992  -0.305
C8    2.281   -0.039  0.627
H9    1.048   1.428   1.622
H10   2.577   -2.323  -3.179
N11   0.094   -0.611  -0.871
H12   3.172   0.163   1.206
H13   -2.794  2.975   0.670
H14   -3.522  2.137   2.064
O15   -1.172  0.975   0.111
C16   -3.019  2.006   1.113
C17   -1.744  1.256   1.325
H18   -3.653  1.464   0.415
H19   0.179   -2.631  -3.121

Bonds of each atom but hydrogen, with their lengths:
C1: C5 1.389, C8 1.384, H9 1.076
Si2: H3 1.474, C6 1.887, H10 1.472, H19 1.471
O4: C17 1.197
C5: C1 1.389, N11 1.318, O15 1.375
C6: Si2 1.887, N7 1.339, N11 1.345
N7: C6 1.339, C8 1.337
C8: C1 1.384, N7 1.337, H12 1.082
N11: C5 1.318, C6 1.345
O15: C5 1.375, C17 1.371
C16: H13 1.089, H14 1.084, C17 1.494, H18 1.088
C17: O4 1.197, O15 1.371, C16 1.494

Double bond: O4=C17
Aromatic bonds: C1:C5, C1:C8, C5:N11, C6:N7, C6:N11, N7:C8

SMILES: CC(=O)Oc1ccnc([SiH3])n1

Atoms in the order of the SMILES: C16, C17, O4, O15, C5, C1, C8, N7, C6, Si2, N11

atom  x (Å)   y (Å)   z (Å)
C1    0.408   -2.368  1.434
H2    1.108   -4.204  0.470
H3    -2.733  1.958   -0.861
C4    1.481   -3.211  0.713
C5    -0.493  3.525   0.079
C6    1.349   -2.253  -0.491
C7    -1.855  1.422   -0.534
H8    -0.808  -2.501  -0.365
H9    0.861   -1.566  2.014
H10   2.049   -1.421  -0.411
H11   -2.494  -0.670  -0.911
N12   0.381   4.107   -0.940
H13   2.456   -3.301  1.184
C14   -0.519  -0.439  -0.094
C15   -0.044  -1.840  0.047
H16   1.398   -2.666  -1.496
H17   -0.335  -2.876  2.044
H18   -0.064  3.755   1.054
C19   -0.746  2.052   -0.044
C20   -1.725  0.004   -0.563
H21   0.020   3.880   -1.859
H22   -1.456  4.035   0.030
H23   1.297   3.680   -0.888
S24   0.463   0.899   0.387

Bonds of each atom but hydrogen, with their lengths:
C1: C4 1.543, H9 1.088, C15 1.551, H17 1.087
C4: C1 1.543, H2 1.088, C6 1.544, H13 1.087
C5: N12 1.463, H18 1.090, C19 1.500, H22 1.091
C6: C4 1.544, H10 1.090, C15 1.549, H16 1.088
C7: H3 1.079, C19 1.366, C20 1.424
N12: C5 1.463, H21 1.013, H23 1.012
C14: C15 1.486, C20 1.368, S24 1.728
C15: C1 1.551, C6 1.549, H8 1.091, C14 1.486
C19: C5 1.500, C7 1.366, S24 1.725
C20: C7 1.424, H11 1.080, C14 1.368
S24: C14 1.728, C19 1.725

Aromatic bonds: C7:C19, C7:C20, C14:C20, C14:S24, C19:S24

SMILES: NCc1ccc(C2CCC2)s1

Atoms in the order of the SMILES: N12, C5, C19, C7, C20, C14, C15, C1, C4, C6, S24